Reaction energies, calculated (gas phase, 298.15 K, from a machine-learned potential, ±3 kJ/mol):

reaction: reaction enthalpy (kJ/mol); Gibbs energy of reaction (kJ/mol)
COC(=O)C(O)OC(C)=O -> COC(=O)C(=O)OC(C)=O + [H][H]: 79; 42
COC(=O)C(O)OC(C)=O + C -> CC(=O)OC(C)O + COC=O: 5; -3
COC(=O)C(O)OC(C)=O + O -> CC(=O)O + COC(=O)C(O)O: 5; -3
COC(=O)C(O)OC(C)=O + ClCl -> COC(=O)C(O)OC(=O)CCl + Cl: -93; -91
COC(=O)C(O)OC(C)=O + ClCl -> CC(=O)OC(O)C(=O)OCCl + Cl: -112; -110
COC(=O)C(O)OC(C)=O + O -> CC(=O)OC(O)C(=O)O + CO: 19; 18
COC(=O)C(O)SC + OO -> COC(=O)C(O)S(C)=O + O: -212; -205
COC(=O)C(O)SC + C -> COC(C)=O + CSCO: 13; 0
COC(=O)C(O)SC + ClCl -> COC(=O)C(O)SCCl + Cl: -113; -108
COC(=O)C(O)SC + O -> CO + CSC(O)C(=O)O: 23; 18
COC(=O)C(O)SC -> COC(=O)C(=O)SC + [H][H]: 57; 21
COC(=O)C(O)SC + C -> COC=O + CSC(C)O: 26; 17
COC(=O)C(O)SC + ClCl -> CSC(O)C(=O)OCCl + Cl: -117; -113